Computed reaction enthalpies from bond strengths (gas phase, 298.15 K, bond dissociation enthalpies in kcal/mol, ±0.4 kcal/mol)

O=CCC(F)(F)F + chlorine, ClCl → O=CC(Cl)C(F)(F)F + hydrogen chloride, Cl
Broken: C-H in O=CCC(F)(F)F 96.8, Cl-Cl in chlorine, ClCl 57.8
Formed: C-Cl in O=CC(Cl)C(F)(F)F 74.0, H-Cl in hydrogen chloride, Cl 103.0
ΔH = 154.6 - 177.0 = -22.4 kcal/mol

O=CCC(F)F + hydrogen peroxide, OO → O=CCO + OC(F)F
Broken: C-C in O=CCC(F)F 86.7, O-O in hydrogen peroxide, OO 50.1
Formed: C-O in O=CCO 88.3, C-O in OC(F)F 111.9
ΔH = 136.8 - 200.2 = -63.4 kcal/mol

O=CCS + hydrogen bromide, Br → O=C(Br)CS + hydrogen, [H][H]
Broken: C-H in O=CCS 89.7, Br-H in hydrogen bromide, Br 87.2
Formed: C-Br in O=C(Br)CS 68.3, H-H in hydrogen, [H][H] 104.1
ΔH = 176.9 - 172.4 = 4.5 kcal/mol

O=CC[N+](=O)[O-] + ammonia, N → NC(=O)C[N+](=O)[O-] + hydrogen, [H][H]
Broken: C-H in O=CC[N+](=O)[O-] 90.5, N-H in ammonia, N 107.2
Formed: C-N in NC(=O)C[N+](=O)[O-] 101.9, H-H in hydrogen, [H][H] 104.1
ΔH = 197.7 - 206.0 = -8.3 kcal/mol